**Bond lengths and angles (calculated, gas phase, atoms numbered as in the SMILES, hydrogens last)**

O=C(Nc1ccco1)NC1CC1:

{"bond": "O1=C2", "length_angstrom": 1.215}
{"bond": "C2-N3", "length_angstrom": 1.373}
{"bond": "N3-C4", "length_angstrom": 1.383}
{"bond": "C4:C5", "length_angstrom": 1.355}
{"bond": "C5:C6", "length_angstrom": 1.437}
{"bond": "C6:C7", "length_angstrom": 1.350}
{"bond": "C7:O8", "length_angstrom": 1.373}
{"bond": "C2-N9", "length_angstrom": 1.380}
{"bond": "N9-C10", "length_angstrom": 1.427}
{"bond": "C10-C11", "length_angstrom": 1.509}
{"bond": "C11-C12", "length_angstrom": 1.502}
{"bond": "O8:C4", "length_angstrom": 1.354}
{"bond": "C12-C10", "length_angstrom": 1.496}
{"bond": "N3-H13", "length_angstrom": 1.005}
{"bond": "C5-H14", "length_angstrom": 1.072}
{"bond": "C6-H15", "length_angstrom": 1.075}
{"bond": "C7-H16", "length_angstrom": 1.073}
{"bond": "N9-H17", "length_angstrom": 1.006}
{"bond": "C10-H18", "length_angstrom": 1.084}
{"bond": "C11-H19", "length_angstrom": 1.079}
{"bond": "C11-H20", "length_angstrom": 1.079}
{"bond": "C12-H21", "length_angstrom": 1.078}
{"bond": "C12-H22", "length_angstrom": 1.079}

{"angle": "O1-C2-N3", "value_degrees": 123.4}
{"angle": "O1-C2-N9", "value_degrees": 122.5}
{"angle": "N3-C2-N9", "value_degrees": 114.1}
{"angle": "C2-N3-C4", "value_degrees": 123.1}
{"angle": "N3-C4-C5", "value_degrees": 135.1}
{"angle": "N3-C4-O8", "value_degrees": 113.0}
{"angle": "C5-C4-O8", "value_degrees": 111.9}
{"angle": "C4-C5-C6", "value_degrees": 104.9}
{"angle": "C5-C6-C7", "value_degrees": 107.0}
{"angle": "C6-C7-O8", "value_degrees": 110.1}
{"angle": "C7-O8-C4", "value_degrees": 106.2}
{"angle": "C2-N9-C10", "value_degrees": 123.7}
{"angle": "N9-C10-C11", "value_degrees": 117.9}
{"angle": "N9-C10-C12", "value_degrees": 116.8}

CC(C)Cc1cc2ccc(S[C@@H]3CCOC3)c(N)c2s1:

{"bond": "C1-C2", "length_angstrom": 1.522}
{"bond": "C2-C3", "length_angstrom": 1.523}
{"bond": "C2-C4", "length_angstrom": 1.534}
{"bond": "C4-C5", "length_angstrom": 1.494}
{"bond": "C5:C6", "length_angstrom": 1.358}
{"bond": "C6:C7", "length_angstrom": 1.435}
{"bond": "C7:C8", "length_angstrom": 1.404}
{"bond": "C8:C9", "length_angstrom": 1.379}
{"bond": "C9:C10", "length_angstrom": 1.409}
{"bond": "C10-S11", "length_angstrom": 1.764}
{"bond": "S11-C12", "length_angstrom": 1.825}
{"bond": "C12-C13", "length_angstrom": 1.529}
{"bond": "C13-C14", "length_angstrom": 1.537}
{"bond": "C14-O15", "length_angstrom": 1.433}
{"bond": "O15-C16", "length_angstrom": 1.419}
{"bond": "C10:C17", "length_angstrom": 1.402}
{"bond": "C17-N18", "length_angstrom": 1.379}
{"bond": "C17:C19", "length_angstrom": 1.405}
{"bond": "C19:S20", "length_angstrom": 1.734}
{"bond": "S20:C5", "length_angstrom": 1.740}
{"bond": "C19:C7", "length_angstrom": 1.402}
{"bond": "C16-C12", "length_angstrom": 1.517}
{"bond": "C1-H21", "length_angstrom": 1.090}
{"bond": "C1-H22", "length_angstrom": 1.092}
{"bond": "C1-H23", "length_angstrom": 1.089}
{"bond": "C2-H24", "length_angstrom": 1.094}
{"bond": "C3-H25", "length_angstrom": 1.092}
{"bond": "C3-H26", "length_angstrom": 1.089}
{"bond": "C3-H27", "length_angstrom": 1.090}
{"bond": "C4-H28", "length_angstrom": 1.093}
{"bond": "C4-H29", "length_angstrom": 1.093}
{"bond": "C6-H30", "length_angstrom": 1.081}
{"bond": "C8-H31", "length_angstrom": 1.081}
{"bond": "C9-H32", "length_angstrom": 1.081}
{"bond": "C12-H33", "length_angstrom": 1.088}
{"bond": "C13-H34", "length_angstrom": 1.089}
{"bond": "C13-H35", "length_angstrom": 1.089}
{"bond": "C14-H36", "length_angstrom": 1.091}
{"bond": "C14-H37", "length_angstrom": 1.088}
{"bond": "C16-H38", "length_angstrom": 1.097}
{"bond": "C16-H39", "length_angstrom": 1.087}
{"bond": "N18-H40", "length_angstrom": 1.007}
{"bond": "N18-H41", "length_angstrom": 1.011}

{"angle": "C1-C2-C3", "value_degrees": 111.0}
{"angle": "C1-C2-C4", "value_degrees": 111.3}
{"angle": "C3-C2-C4", "value_degrees": 109.7}
{"angle": "C2-C4-C5", "value_degrees": 114.0}
{"angle": "C4-C5-C6", "value_degrees": 128.3}
{"angle": "C4-C5-S20", "value_degrees": 119.8}
{"angle": "C6-C5-S20", "value_degrees": 111.9}
{"angle": "C5-C6-C7", "value_degrees": 113.7}
{"angle": "C6-C7-C8", "value_degrees": 129.2}
{"angle": "C6-C7-C19", "value_degrees": 111.4}
{"angle": "C8-C7-C19", "value_degrees": 119.4}
{"angle": "C7-C8-C9", "value_degrees": 118.4}
{"angle": "C8-C9-C10", "value_degrees": 122.0}
{"angle": "C9-C10-S11", "value_degrees": 119.5}